## Bonds broken and formed (computed, gas phase, 298.15 K, bond dissociation enthalpies in kJ/mol, ±2 kJ/mol)

C=CC1CC(C(=O)O)C(=O)O1 + hydrogen peroxide, OO → vinyl alcohol, C=CO + O=C(O)C1CC(O)OC1=O
Broken: C-C in C=CC1CC(C(=O)O)C(=O)O1 421, O-O in hydrogen peroxide, OO 210
Formed: C-O in vinyl alcohol, C=CO 459, C-O in O=C(O)C1CC(O)OC1=O 427
ΔH = 631 - 886 = -255 kJ/mol

C=CC1CC(C(=O)O)OC1=O + ammonia, N → C=CC1CC(N)OC1=O + formic acid, O=CO
Broken: C-C in C=CC1CC(C(=O)O)OC1=O 365, N-H in ammonia, N 449
Formed: C-N in C=CC1CC(N)OC1=O 385, C-H in formic acid, O=CO 412
ΔH = 814 - 797 = 17 kJ/mol

C=CC1CC(C(C)=O)OC1=O + hydrogen sulfide, S → CC(=O)S + C=CC1CCOC1=O
Broken: C-C in C=CC1CC(C(C)=O)OC1=O 338, S-H in hydrogen sulfide, S 380
Formed: C-S in CC(=O)S 310, C-H in C=CC1CCOC1=O 407
ΔH = 718 - 717 = 1 kJ/mol